**Bonds broken and formed (computed, isolated molecules, 298.15 K, bond dissociation enthalpies in kcal/mol, machine-learned potential, ±0.5 kcal/mol)**

NCCC#CCS + hydrogen sulfide (S) → SC#CCS + ethylamine (CCN); broken C-C in NCCC#CCS 126.3, S-H in hydrogen sulfide (S) 90.9; formed C-S in SC#CCS 107.9, C-H in ethylamine (CCN) 101.7; ΔH 217.2 - 209.6 = 7.6 kcal/mol

CCC#CCC(C)(C)C + hydrogen fluoride (F) → fluoromethane (CF) + CC#CCC(C)(C)C; broken C-C in CCC#CCC(C)(C)C 78.3, F-H in hydrogen fluoride (F) 136.3; formed C-F in fluoromethane (CF) 110.3, C-H in CC#CCC(C)(C)C 90.6; ΔH 214.6 - 200.9 = 13.7 kcal/mol